Reaction thermochemistry, computed (isolated molecules, 298.15 K, machine-learned potential, ±4 kJ/mol)

{"reaction": "Cc1ccc2ccc(C(F)(F)F)nc2c1 + C → Cc1ccc2ccc(C)nc2c1 + FC(F)F", "delta_h_kj_per_mol": 9}
{"reaction": "Cc1ccc2ccc(C(F)(F)F)nc2c1 + ClCl → Cc1cc2nc(C(F)(F)F)ccc2cc1Cl + Cl", "delta_h_kj_per_mol": -123}
{"reaction": "Cc1ccc2ccc(C(F)(F)F)nc2c1 + O[N+](=O)[O-] → Cc1cc2nc(C(F)(F)F)ccc2cc1[N+](=O)[O-] + O", "delta_h_kj_per_mol": -111}
{"reaction": "Cc1ccc2ccc(C(F)(F)F)nc2c1 + O[N+](=O)[O-] → Cc1cc([N+](=O)[O-])c2ccc(C(F)(F)F)nc2c1 + O", "delta_h_kj_per_mol": -109}
{"reaction": "NS(=O)(=O)C1CCCC(O)(COC(F)F)N1 + ClCl → NS(=O)(=O)C1NC(O)(COC(F)F)CCC1Cl + Cl", "delta_h_kj_per_mol": -108}
{"reaction": "NS(=O)(=O)C1CCCC(O)(COC(F)F)N1 + ClCl → NS(=O)(=O)C1CCC(Cl)C(O)(COC(F)F)N1 + Cl", "delta_h_kj_per_mol": -118}
{"reaction": "NS(=O)(=O)C1CCCC(O)(COC(F)F)N1 → NS(=O)(=O)C1CCC=C(COC(F)F)N1 + O", "delta_h_kj_per_mol": 55}
{"reaction": "NS(=O)(=O)C1CCCC(O)(COC(F)F)N1 + C → CC1(O)CCCC(S(N)(=O)=O)N1 + COC(F)F", "delta_h_kj_per_mol": 22}